Effects of one substituent (calculated, isolated molecules, 298.15 K, ±0.5 kcal/mol)

**Bond dissociation enthalpy**

| substituent | molecule | product | bond dissociation enthalpy (kcal/mol) |
| --- | --- | --- | --- |
| vinyl | C=CCOCCl | C=C[CH]OCCl + [H] | 82.9 |
| phenyl | ClCOCc1ccccc1 | ClCO[CH]c1ccccc1 + [H] | 86.0 |
| cyanomethyl | N#CCCOCCl | N#CC[CH]OCCl + [H] | 97.7 |
| tert-butyl | CC(C)(C)COCCl | CC(C)(C)[CH]OCCl + [H] | 98.0 |
| H | COCCl | [CH2]OCCl + [H] | 98.3 |

**Deprotonation enthalpy**

| substituent | molecule | product | deprotonation enthalpy (kcal/mol) |
| --- | --- | --- | --- |
| 2-thienyl | O=C(O)C(Nc1cccs1)B(O)O | O=C(O)[C-](Nc1cccs1)B(O)O | 334.5 |
| formyl | O=CNC(B(O)O)C(=O)O | O=CN[C-](B(O)O)C(=O)O | 335.0 |
| 4-methylphenyl | Cc1ccc(NC(B(O)O)C(=O)O)cc1 | Cc1ccc(N[C-](B(O)O)C(=O)O)cc1 | 340.8 |
| dimethylamino | CN(C)NC(B(O)O)C(=O)O | CN(C)N[C-](B(O)O)C(=O)O | 345.9 |
| H | NC(B(O)O)C(=O)O | N[C-](B(O)O)C(=O)O | 348.1 |